Computed positions (Å) and forces (eV/Å, ±0.009), one bond to hydrogen stretched or pressed. Atoms in the order of the SMILES, hydrogens last

| molecule | bond | relaxed length (Å) | length (Å) | force on H, away from its neighbour (eV/Å) | energy above the relaxed shape (eV) |
| --- | --- | --- | --- | --- | --- |
| CC(C)c1ccc(-c2ccco2)cc1 | C9–H24 | 1.075 | 1.290 | -4.360 | 0.572 |

**CC(C)c1ccc(-c2ccco2)cc1**

atom x y z Fx Fy Fz
C1 -0.935 -3.455 1.075 0.017 -0.020 0.007
C2 0.318 -2.894 0.404 0.008 -0.022 -0.014
C3 1.554 -3.164 1.261 0.013 -0.026 0.008
C4 0.169 -1.424 0.097 -0.007 0.024 -0.011
C5 0.210 -0.957 -1.214 -0.002 0.009 -0.019
C6 0.068 0.394 -1.509 0.008 0.001 0.012
C7 -0.120 1.323 -0.485 0.000 0.005 -0.021
C8 -0.273 2.742 -0.774 0.022 -0.186 0.136
C9 -0.472 3.838 0.010 -0.338 0.112 4.010
C10 -0.541 4.961 -0.870 -0.018 0.114 0.124
C11 -0.378 4.467 -2.120 -0.010 0.012 -0.004
O12 -0.214 3.119 -2.084 -0.006 -0.007 0.067
C13 -0.159 0.862 0.834 -0.007 -0.019 0.035
C14 -0.018 -0.486 1.117 0.004 -0.007 0.021
H15 -1.820 -3.276 0.467 -0.014 0.001 -0.014
H16 -1.093 -2.986 2.046 -0.007 0.009 0.011
H17 -0.835 -4.529 1.235 0.000 0.009 -0.001
H18 0.450 -3.409 -0.551 -0.002 0.004 0.003
H19 1.679 -4.235 1.426 -0.002 0.023 -0.007
H20 2.455 -2.779 0.786 -0.004 -0.006 -0.008
H21 1.459 -2.685 2.236 -0.003 0.010 0.013
H22 0.355 -1.663 -2.023 -0.003 0.000 0.007
H23 0.104 0.733 -2.535 -0.004 -0.005 0.003
H24 -0.576 3.849 1.296 0.352 -0.042 -4.346
H25 -0.691 5.993 -0.607 0.001 -0.001 -0.001
H26 -0.356 4.915 -3.096 0.000 0.007 0.018
H27 -0.302 1.565 1.644 0.002 -0.007 -0.014
H28 -0.054 -0.813 2.149 -0.002 0.007 -0.018